Isomers (computed, gas phase, 298.15 K):

C7H11N3O (±0.5 kcal/mol):

| isomer | enthalpy above the lowest of these (kcal/mol) |
| --- | --- |
| CCn1ncc2c1CNCO2 | 9.9 |
| COCc1nccc(CN)n1 | 0.0 |
| CC(=O)c1cc(N(C)C)[nH]n1 | 0.6 |

C12H17NO2 (±0.2 kcal/mol):

| isomer | enthalpy above the lowest of these (kcal/mol) |
| --- | --- |
| COc1ccc(/C=C/[C@H](O)N(C)C)cc1 | 0.0 |
| COc1ccc(/C=C\[C@H](O)N(C)C)cc1 | 2.0 |

C5H9FO3S (±0.2 kcal/mol):

| isomer | enthalpy above the lowest of these (kcal/mol) |
| --- | --- |
| CC(=O)O[C@H](F)C[S@@](C)=O | 0.0 |
| CC(=O)O[C@H](F)C[S@](C)=O | 0.8 |

C8H10N2O4 (±0.6 kcal/mol):

| isomer | enthalpy above the lowest of these (kcal/mol) |
| --- | --- |
| CC(=O)N[C@H]1C(=O)NC(=O)[C@H]1[C@H]1CO1 | 11.9 |
| CC(=O)NCC(=O)OC(=O)CCC#N | 0.0 |
| COC(=O)c1nc(C)[nH]c1C(=O)OC | 5.2 |
| O=[N+]([O-])[C@H](O)[C@@H](O)Cc1ccncc1 | 80.5 |
| COC(=O)CC(=O)Cc1ncoc1N | 20.5 |
| C[C@H]1[C@@H](O)Cc2ncoc2[C@H]1[N+](=O)[O-] | 82.0 |